Geometry (calculated, isolated molecules, Å, at the energy minimum)

20
C7H11NO
H 2.356 -0.646 1.058
N -0.959 -0.704 2.965
C 1.535 -0.136 0.557
C 0.317 0.405 -1.420
H 0.436 -1.982 0.465
O -1.452 1.599 0.646
C -0.425 -0.831 1.946
C 1.718 0.023 -0.948
H -2.553 -0.149 0.488
H 2.026 -0.930 -1.384
H -1.449 1.367 1.577
C -1.850 0.453 -0.091
C 0.220 -0.927 0.640
C -0.663 -0.393 -0.534
H 2.470 0.765 -1.205
H -1.065 -1.248 -1.080
H 0.156 1.469 -1.242
H 0.154 0.211 -2.479
H 1.397 0.842 1.019
H -2.371 0.814 -0.978
SMILES: N#C[C@@H]1CCC[C@@H]1CO